## Calculated proton affinities (isolated molecules, 298.15 K, ±0.6 kcal/mol)

### O=C(O)CNc1cccc(Cc2ccccc2)c1

ion formed	atom	proton affinity (kcal/mol)
O=C(O)C[NH2+]c1cccc(Cc2ccccc2)c1	N	219.2
OC(=[OH+])CNc1cccc(Cc2ccccc2)c1	O	206.8

### O=C(O)CNc1cccc(Cl)c1

ion formed	atom	proton affinity (kcal/mol)
O=C(O)C[NH2+]c1cccc(Cl)c1	N	212.1

### O=C(O)CNc1cccc([N+](=O)[O-])c1

ion formed	atom	proton affinity (kcal/mol)
O=C(O)C[NH2+]c1cccc([N+](=O)[O-])c1	N	206.3
O=[N+]([O-])c1cccc(NCC(O)=[OH+])c1	O	193.5

### O=C(O)c1cccc(NCBr)c1

ion formed	atom	proton affinity (kcal/mol)
O=C(O)c1cccc([NH2+]CBr)c1	N	204.6
OC(=[OH+])c1cccc(NCBr)c1	O	199.9